Computed acidities (gas phase, 298.15 K, ±2 kJ/mol):

**CC(=O)Nc1cccc(N)n1**

ion formed,atom,deprotonation enthalpy (kJ/mol)
CC(=O)[N-]c1cccc(N)n1,N,1475
CC(=O)Nc1cccc([NH-])n1,N,1493
[CH2-]C(=O)Nc1cccc(N)n1,C,1534

**CC(=O)Nc1cccc(NC(C)=O)n1**

ion formed,atom,deprotonation enthalpy (kJ/mol)
CC(=O)[N-]c1cccc(NC(C)=O)n1,N,1451
[CH2-]C(=O)Nc1cccc(NC(C)=O)n1,C,1516

**CC(=O)Nc1cccc([N+](=O)[O-])n1**

ion formed,atom,deprotonation enthalpy (kJ/mol)
CC(=O)[N-]c1cccc([N+](=O)[O-])n1,N,1420
[CH2-]C(=O)Nc1cccc([N+](=O)[O-])n1,C,1485

**CC(=O)Oc1cccc(-c2ccccc2)n1**

ion formed,atom,deprotonation enthalpy (kJ/mol)
[CH2-]C(=O)Oc1cccc(-c2ccccc2)n1,C,1498

**CC(=O)Oc1cccc(C(=O)O)n1**

ion formed,atom,deprotonation enthalpy (kJ/mol)
CC(=O)Oc1cccc(C(=O)[O-])n1,O,1414
[CH2-]C(=O)Oc1cccc(C(=O)O)n1,C,1457

**CC(=O)Oc1cccc(C(C)(C)C)n1**

ion formed,atom,deprotonation enthalpy (kJ/mol)
[CH2-]C(=O)Oc1cccc(C(C)(C)C)n1,C,1505

**CC(=O)Oc1cccc(C(C)=O)n1**

ion formed,atom,deprotonation enthalpy (kJ/mol)
[CH2-]C(=O)Oc1cccc(C(C)=O)n1,C,1482
[CH2-]C(=O)c1cccc(OC(C)=O)n1,C,1493

**CC(=O)Oc1cccc(C(C)C)n1**

ion formed,atom,deprotonation enthalpy (kJ/mol)
[CH2-]C(=O)Oc1cccc(C(C)C)n1,C,1505